**Computed electron affinities of radicals (isolated molecules, 298.15 K, machine-learned potential, ±0.6 kcal/mol)**

radical,anion,electron affinity (kcal/mol)
COc1ccc(C(=O)[CH]CC(=O)SC)cc1,COc1ccc(C(=O)[CH-]CC(=O)SC)cc1,52.6
COc1ccc(C(=O)C[CH]C(=O)SC)cc1,COc1ccc(C(=O)C[CH-]C(=O)SC)cc1,56.8